## Calculated electron affinities of radicals (gas phase, 298.15 K, machine-learned potential, ±0.5 kcal/mol)

radical: anion; electron affinity (kcal/mol)
[CH2]C(=O)NC(CCC=C)N=O: C=CCCC(N=O)NC([CH2-])=O; 46.2
O=C1[N]C(=O)C([N+](=O)[O-])N1: O=C1[N-]C(=O)C([N+](=O)[O-])N1; 109.1
O=C1[N]C([N+](=O)[O-])C(=O)N1: O=C1[N-]C([N+](=O)[O-])C(=O)N1; 97.1
C[Si](C)(C)c1cc([N]O)c(NC(=O)c2ccccc2)o1: C[Si](C)(C)c1cc([N-]O)c(NC(=O)c2ccccc2)o1; 30.1
C[Si](C)(C)c1cc(NO)c([N]C(=O)c2ccccc2)o1: C[Si](C)(C)c1cc(NO)c([N-]C(=O)c2ccccc2)o1; 61.4
[O]C(=O)c1cc(C(F)(F)F)cc(C2CC2)n1: O=C([O-])c1cc(C(F)(F)F)cc(C2CC2)n1; 88.8
[O]OCC[N+](=O)[O-]: O=[N+]([O-])CCO[O-]; 45.6
C=C[CH]C(=O)OCCC: C=C[CH-]C(=O)OCCC; 39.9
[CH2]S(=O)(=O)c1ccc(F)[nH]1: [CH2-]S(=O)(=O)c1ccc(F)[nH]1; 56.1
CS(=O)(=O)C1=CC=C(F)[N]1: CS(=O)(=O)c1ccc(F)[n-]1; 75.6
CP[CH]C(C)=O: CP[CH-]C(C)=O; 48.1
[CH2]C(=O)CPC: [CH2-]C(=O)CPC; 45.5
CN(CP(C)C)C(=O)[CH]CCO: CN(CP(C)C)C(=O)[CH-]CCO; 39.0
CN(CP(C)C)C(=O)CCC[O]: CN(CP(C)C)C(=O)CCC[O-]; 55.0